Reaction thermochemistry (calculated, gas phase, 298.15 K, ±2 kJ/mol)

reaction: type; ΔH (kJ/mol); Gibbs energy of reaction (kJ/mol)
- COC(C)CF + C (methane) ⇌ CCF + CCOC: exchange of groups with methane; 15.6; 8.2
- COC(C)CF + ClCl (chlorine) ⇌ COC(C)(Cl)CF + Cl (hydrogen chloride): chlorination of a saturated carbon; -145.2; -138.7